Reaction enthalpies from bond strengths (calculated, isolated molecules, 298.15 K, bond dissociation enthalpies in kJ/mol, from a machine-learned potential, ±2 kJ/mol)

NC(=O)CCCBr + chlorine (ClCl) → NCl + O=C(Cl)CCCBr
Broken: N-C in NC(=O)CCCBr 416.8, Cl-Cl in chlorine (ClCl) 242.0
Formed: N-Cl in NCl 256.4, C-Cl in O=C(Cl)CCCBr 354.6
ΔH = 658.8 - 611.0 = 47.8 kJ/mol

CCC1CCN(Cc2ccccc2)CC1 + hydrogen ([H][H]) → ethane (CC) + c1ccc(CN2CCCCC2)cc1
Broken: C-C in CCC1CCN(Cc2ccccc2)CC1 368.9, H-H in hydrogen ([H][H]) 435.4
Formed: C-H in ethane (CC) 422.8, C-H in c1ccc(CN2CCCCC2)cc1 415.2
ΔH = 804.3 - 838.0 = -33.7 kJ/mol

ON1CCN(F)CC1 + ammonia (N) → NN1CCN(O)CC1 + hydrogen fluoride (F)
Broken: N-F in ON1CCN(F)CC1 296.6, N-H in ammonia (N) 448.6
Formed: N-N in NN1CCN(O)CC1 266.9, F-H in hydrogen fluoride (F) 570.3
ΔH = 745.2 - 837.2 = -92.0 kJ/mol

C=CCC=CC(=O)OC[N+](=O)[O-] + ammonia (N) → C=CCC=CC(N)=O + O=[N+]([O-])CO
Broken: C-O in C=CCC=CC(=O)OC[N+](=O)[O-] 413.1, N-H in ammonia (N) 448.6
Formed: C-N in C=CCC=CC(N)=O 409.3, O-H in O=[N+]([O-])CO 453.5
ΔH = 861.7 - 862.8 = -1.1 kJ/mol

COCNS(=O)(=O)c1cccc(NC(C)=O)c1 + hydrogen fluoride (F) → fluoromethane (CF) + COCNS(=O)(=O)c1cccc(NC=O)c1
Broken: C-C in COCNS(=O)(=O)c1cccc(NC(C)=O)c1 370.8, F-H in hydrogen fluoride (F) 570.3
Formed: C-F in fluoromethane (CF) 461.5, C-H in COCNS(=O)(=O)c1cccc(NC=O)c1 394.8
ΔH = 941.1 - 856.3 = 84.8 kJ/mol